**Enthalpies of isomers, computed (isolated molecules, 298.15 K)**

C11H16N2O2 (±0.011 eV):

isomer                  enthalpy above the lowest of these (eV)
CO/C(Cc1ccncc1)=N\CCCO  0.156
CO/C(Cc1ccncc1)=N/CCCO  0.000

C13H16O2 (±0.011 eV):

isomer                                  enthalpy above the lowest of these (eV)
COc1ccc([C@@H]2CC[C@H]2[C@H]2CO2)cc1    0.010
COc1ccc([C@@H]2CC[C@@H]2[C@@H]2CO2)cc1  0.063
COc1ccc([C@@H]2CC[C@@H]2[C@H]2CO2)cc1   0.111
COc1ccc([C@@H]2CC[C@H]2[C@@H]2CO2)cc1   0.000

C10H8N4O2S (±0.03 eV):

isomer                               enthalpy above the lowest of these (eV)
N#Cn1ccc(NS(=O)(=O)c2ccccn2)c1       0.743
CC(=O)C#CCCC(=O)Sc1n[nH]nc1C#N       2.105
Cc1cc2c(CSc3cnno3)coc2nn1            2.339
C#Cc1nc(N)c(OCc2ccns2)c(O)n1         0.960
Cc1nnc(C#C/C(CO)=N\c2nccs2)o1        2.189
O=S(=O)(c1cn[nH]c1)c1cnc2[nH]ccc2c1  0.000
O/N=C/c1ccccc1Sc1ncnc(O)n1           0.290
CC(=O)c1ccsc1[C@@H](OC#N)c1nc[nH]n1  0.643

C6H14N2O (±0.008 eV):

isomer                   enthalpy above the lowest of these (eV)
CC[C@@H]1CN[C@@H](NO)C1  0.007
CC[C@@H]1CN[C@H](NO)C1   0.000